# Computed electron affinities of radicals (isolated molecules, 298.15 K, from a machine-learned potential, ±2 kJ/mol)

radical: anion | electron affinity (kJ/mol)
- O=C([CH]C(O)CCl)CC(F)(F)F: O=C([CH-]C(O)CCl)CC(F)(F)F | 280
- [O]C(CCl)CC(=O)CC(F)(F)F: O=C(CC([O-])CCl)CC(F)(F)F | 314
- O=C([CH]C(F)(F)F)CC(O)CCl: O=C([CH-]C(F)(F)F)CC(O)CCl | 328